Enthalpies of isomers, computed (isolated molecules, 298.15 K)

**C10H9NO4S (±1.1 kJ/mol)**

isomer: enthalpy above the lowest of these (kJ/mol)
O=C(O)C[C@@H]1C(=O)NC(=O)[C@@H]1c1cccs1: 2
O=C(O)C[C@@H]1C(=O)NC(=O)[C@H]1c1cccs1: 0

**C6H11NO2S (±1.9 kJ/mol)**

CO[C@@]1(/C=N/O)CCSC1: 116
CS(=O)(=O)[C@@H]1[C@H]2CCN[C@H]21: 44
C1NC[C@@H]2OCSC[C@H]2O1: 0

**C7H12FNO2S (±0.9 kJ/mol)**

C=C[C@@H](CF)N/C=C/S(C)(=O)=O: 1
C=C[C@@H](CF)N/C=C\S(C)(=O)=O: 0

**C12H16 (±0.9 kJ/mol)**

Cc1ccc(/C=C\C(C)C)cc1: 8
Cc1ccc(/C=C/C(C)C)cc1: 0